# Computed bonds broken and formed (isolated molecules, 298.15 K, bond dissociation enthalpies in kJ/mol, ±2 kJ/mol)

O=[N+]([O-])c1cccc(C2CC2)c1 + chlorine, ClCl -> hydrogen chloride, Cl + O=[N+]([O-])c1cccc(C2(Cl)CC2)c1
Broken: H-C in O=[N+]([O-])c1cccc(C2CC2)c1 410.8, Cl-Cl in chlorine, ClCl 242.0
Formed: H-Cl in hydrogen chloride, Cl 431.1, C-Cl in O=[N+]([O-])c1cccc(C2(Cl)CC2)c1 335.6
ΔH = 652.8 - 766.7 = -113.9 kJ/mol